Tautomers (computed, isolated molecules, 298.15 K, from a machine-learned potential, ±3 kJ/mol):

tautomer A	tautomer B	ΔH (A to B) (kJ/mol)	ΔG (A to B) (kJ/mol)
CC(=O)OCC(=O)Nc1cccc(C=O)c1	CC(=O)OC=C(O)Nc1cccc(C=O)c1	104	104
CC(=O)OCC(=O)Nc1cccc(C=O)c1	C=C(O)OC=C(O)Nc1cccc(C=O)c1	211	211
CC(=O)OCC(=O)Nc1cccc(C=O)c1	CC(=O)OCC(O)=Nc1cccc(C=O)c1	53	53
CC(=O)OCC(=O)Nc1cccc(C=O)c1	C=C(O)OCC(O)=Nc1cccc(C=O)c1	165	167